Binding of pairs of molecules, calculated (gas phase, best geometry found, against the relaxed molecules far apart, ±0.004 eV)

pair,interaction energy (eV),closest contact
pyridinium (c1cc[nH+]cc1) with butane (CCCC),-0.330,H···H 2.11 Å